Computed enthalpies of isomers (isolated molecules, 298.15 K)

**C13H17N5O2S2Si (±1 kcal/mol)**

{"isomer": "C[Si](C)(C)N(C(=O)c1cnsn1)[C@H]1CSCOc2cnncc21", "enthalpy_above_the_lowest_of_these_kcal_per_mol": 0.0}
{"isomer": "C[Si](C)(C)[C@H]1c2c(cccc2S(N)(=O)=O)[C@H]1/N=N/c1ncsn1", "enthalpy_above_the_lowest_of_these_kcal_per_mol": 35.1}

**C8H13NO3 (±0.2 kcal/mol)**

{"isomer": "CC(=O)/C=C/N(C)COC(C)=O", "enthalpy_above_the_lowest_of_these_kcal_per_mol": 0.0}
{"isomer": "CC(=O)/C=C\\N(C)COC(C)=O", "enthalpy_above_the_lowest_of_these_kcal_per_mol": 4.6}

**C10H11FO2S (±0.2 kcal/mol)**

{"isomer": "CS(=O)(=O)C/C=C/c1cccc(F)c1", "enthalpy_above_the_lowest_of_these_kcal_per_mol": 0.0}
{"isomer": "CS(=O)(=O)C/C=C\\c1cccc(F)c1", "enthalpy_above_the_lowest_of_these_kcal_per_mol": 1.9}

**C7H14N2O (±0.2 kcal/mol)**

{"isomer": "C1CN[C@H]2COCN[C@@H]2C1", "enthalpy_above_the_lowest_of_these_kcal_per_mol": 0.0}
{"isomer": "C1CN[C@H]2COCN[C@H]2C1", "enthalpy_above_the_lowest_of_these_kcal_per_mol": 0.7}

**C10H13NO2S (±0.6 kcal/mol)**

{"isomer": "O=C(Oc1ccsn1)C1CCCCC1", "enthalpy_above_the_lowest_of_these_kcal_per_mol": 0.0}
{"isomer": "CS(=O)(=O)c1cc2c(cn1)CCCC2", "enthalpy_above_the_lowest_of_these_kcal_per_mol": 8.0}
{"isomer": "O=S(=O)(c1ccccc1)[C@H]1CCNC1", "enthalpy_above_the_lowest_of_these_kcal_per_mol": 20.2}

**C4H7ClO2 (±0.17 kcal/mol)**

{"isomer": "OOC/C=C/CCl", "enthalpy_above_the_lowest_of_these_kcal_per_mol": 0.0}
{"isomer": "OOC/C=C\\CCl", "enthalpy_above_the_lowest_of_these_kcal_per_mol": 0.5}

**C8H10N2 (±0.2 kcal/mol)**

{"isomer": "Cc1ccc(/C=N/N)cc1", "enthalpy_above_the_lowest_of_these_kcal_per_mol": 0.0}
{"isomer": "Cc1ccc(/C=N\\N)cc1", "enthalpy_above_the_lowest_of_these_kcal_per_mol": 2.5}

**C14H28OSSi (±0.3 kcal/mol)**

{"isomer": "C[Si](C)(C)[C@H]1CSC[C@@H]1COC1CCCCC1", "enthalpy_above_the_lowest_of_these_kcal_per_mol": 0.0}
{"isomer": "C[Si](C)(C)[C@H]1CSC[C@H]1COC1CCCCC1", "enthalpy_above_the_lowest_of_these_kcal_per_mol": 0.8}